# Effects of one substituent (computed, isolated molecules, 298.15 K, from a machine-learned potential, ±0.02 eV)

## Bond dissociation enthalpy

substituent: molecule; product; bond dissociation enthalpy (eV)
2-oxopropyl: CC(=O)CCCC(Br)C(F)(F)F; [CH2]CC(C)=O + [CH2]C(Br)C(F)(F)F; 3.862
methoxycarbonyl: COC(=O)CCC(Br)C(F)(F)F; [CH2]C(=O)OC + [CH2]C(Br)C(F)(F)F; 3.738
H: CCC(Br)C(F)(F)F; [CH3] + [CH2]C(Br)C(F)(F)F; 3.868
trifluoromethoxy: FC(F)(F)OCCC(Br)C(F)(F)F; [CH2]OC(F)(F)F + [CH2]C(Br)C(F)(F)F; 3.904
propargyl: C#CCCCC(Br)C(F)(F)F; C#CC[CH2] + [CH2]C(Br)C(F)(F)F; 3.905
4-chlorophenyl: FC(F)(F)C(Br)CCc1ccc(Cl)cc1; [CH2]C(Br)C(F)(F)F + [CH2]c1ccc(Cl)cc1; 3.360
4-cyanophenyl: N#Cc1ccc(CCC(Br)C(F)(F)F)cc1; [CH2]c1ccc(C#N)cc1 + [CH2]C(Br)C(F)(F)F; 3.326
carbamoyl: NC(=O)CCC(Br)C(F)(F)F; [CH2]C(N)=O + [CH2]C(Br)C(F)(F)F; 3.770

dimethylamino: CCC(N)CN(C)C; CCC(N)[CH]N(C)C + [H]; 4.065
mercapto: CCC(N)CS; CCC(N)[CH]S + [H]; 4.031
hydroxy: CCC(N)CO; CCC(N)[CH]O + [H]; 4.061
H: CCC(C)N; [CH2]C(N)CC + [H]; 4.424
trifluoromethyl: CCC(N)CC(F)(F)F; CCC(N)[CH]C(F)(F)F + [H]; 4.417
allyl: C=CCCC(N)CC; C=CC[CH]C(N)CC + [H]; 4.334
carboxymethyl: CCC(N)CCC(=O)O; CCC(N)[CH]CC(=O)O + [H]; 4.250
methylsulfonyl: CCC(N)CS(C)(=O)=O; CCC(N)[CH]S(C)(=O)=O + [H]; 4.349

## Loss of hydrogen from the alcohol

substituent: molecule; product; reaction enthalpy (eV)
isopropyl: CC(C)CC(O)CC(=O)O; CC(C)CC(=O)CC(=O)O + [H][H]; 0.664
tert-butyl: CC(C)(C)CC(O)CC(=O)O; CC(C)(C)CC(=O)CC(=O)O + [H][H]; 0.732
ethyl: CCCC(O)CC(=O)O; CCCC(=O)CC(=O)O + [H][H]; 0.762
methylthio: CSCC(O)CC(=O)O; CSCC(=O)CC(=O)O + [H][H]; 0.763
formyl: O=CCC(O)CC(=O)O; O=CCC(=O)CC(=O)O + [H][H]; 0.832
benzyl: O=C(O)CC(O)CCc1ccccc1; O=C(O)CC(=O)CCc1ccccc1 + [H][H]; 0.777
ethynyl: C#CCC(O)CC(=O)O; C#CCC(=O)CC(=O)O + [H][H]; 0.852
cyano: N#CCC(O)CC(=O)O; N#CCC(=O)CC(=O)O + [H][H]; 0.888